Isomers (calculated, isolated molecules, 298.15 K)

C17H26N2O2 (±4 kJ/mol)

| isomer | enthalpy above the lowest of these (kJ/mol) |
| --- | --- |
| CCO[C@H]1CCC[C@H](C(=O)c2cc3c([nH]2)C[C@@H](NC)C3)C1 | 0 |
| CC(=O)N[C@H]1CCC[C@H]2C[C@H](CCc3cocc3CN)[C@H]21 | 18 |
| c1ccc(NC[C@H]2OCCCC[C@@H]3CCCCO[C@H]32)nc1 | 39 |
| C#CC#C[C@H]1C[C@H](C)[C@@H](C(C)(C)C)[C@@H](/C=N/O)C[C@H](O)N1 | 475 |

C6H10OS (±0.8 kJ/mol)

| isomer | enthalpy above the lowest of these (kJ/mol) |
| --- | --- |
| C/C=C/C(=O)CSC | 0 |
| C/C=C\C(=O)CSC | 9 |

C6H10BrNO3S (±0.9 kJ/mol)

| isomer | enthalpy above the lowest of these (kJ/mol) |
| --- | --- |
| C[C@]1(C(=O)O)C[C@H](Br)S[C@H]1NO | 0 |
| C[C@]1(C(=O)O)C[C@H](Br)S[C@@H]1NO | 0 |
| C[C@]1(C(=O)O)C[C@@H](Br)S[C@@H]1NO | 1 |
| C[C@]1(C(=O)O)C[C@@H](Br)S[C@H]1NO | 4 |